Enthalpies of homolysis (computed, isolated molecules, 298.15 K, machine-learned potential, ±0.4 kcal/mol)

C=CCC=CC[SiH3]

bond: radicals formed, enthalpy of homolysis (kcal/mol)
C-Si: [CH2]C=CCC=C + [SiH3], 72.2
C-H: C=C[CH]C=CC[SiH3] + [H] (hydrogen atom), 76.8
C-C: [CH]=C (vinyl radical) + [CH2]C=CC[SiH3], 84.9
C-H: C=CCC=C[CH][SiH3] + [H] (hydrogen atom), 85.7
C-C: [CH2]C=C (allyl radical) + [CH]=CC[SiH3], 86.4
Si-H: C=CCC=CC[SiH2] + [H] (hydrogen atom), 92.1
C-C: [CH]=CCC=C + [CH2][SiH3], 99.2
C-H: C=CCC=[C]C[SiH3] + [H] (hydrogen atom), 107.3
C-H: C=[C]CC=CC[SiH3] + [H] (hydrogen atom), 107.8
C-H: C=CC[C]=CC[SiH3] + [H] (hydrogen atom), 108.9
C-H: [CH]=CCC=CC[SiH3] + [H] (hydrogen atom), 111.2

CC(=O)CC=CC[SiH3]

C-C: C[C]=O (acetyl radical) + [CH2]C=CC[SiH3], 67.8
C-Si: [CH2]C=CCC(C)=O + [SiH3], 72.3
C-H: CC(=O)[CH]C=CC[SiH3] + [H] (hydrogen atom), 79.1
C-C: [CH3] (methyl radical) + O=[C]CC=CC[SiH3], 84.3
C-H: CC(=O)CC=C[CH][SiH3] + [H] (hydrogen atom), 85.9
Si-H: CC(=O)CC=CC[SiH2] + [H] (hydrogen atom), 92.4
C-C: [CH2]C(C)=O + [CH]=CC[SiH3], 95.2
C-H: [CH2]C(=O)CC=CC[SiH3] + [H] (hydrogen atom), 96.4
C-C: [CH]=CCC(C)=O + [CH2][SiH3], 99.2
C-H: CC(=O)CC=[C]C[SiH3] + [H] (hydrogen atom), 107.2
C-H: CC(=O)C[C]=CC[SiH3] + [H] (hydrogen atom), 108.6

CN(C)C=CC[SiH3]

C-N: [CH3] (methyl radical) + C[N]C=CC[SiH3], 64.6
C-Si: [CH2]C=CN(C)C + [SiH3], 69.9
C-H: CN(C)C=C[CH][SiH3] + [H] (hydrogen atom), 81.3
C-H: [CH2]N(C)C=CC[SiH3] + [H] (hydrogen atom), 90.8
Si-H: CN(C)C=CC[SiH2] + [H] (hydrogen atom), 91.6
C-N: C[N]C + [CH]=CC[SiH3], 94.9
C-C: [CH]=CN(C)C + [CH2][SiH3], 99.0
C-H: CN(C)[C]=CC[SiH3] + [H] (hydrogen atom), 105.2
C-H: CN(C)C=[C]C[SiH3] + [H] (hydrogen atom), 108.1

COCC=CC[SiH3]

C-O: C[O] (methoxy radical) + [CH2]C=CC[SiH3], 69.8
C-Si: [CH2]C=CCOC + [SiH3], 72.4
C-H: CO[CH]C=CC[SiH3] + [H] (hydrogen atom), 80.5
C-O: [CH3] (methyl radical) + [O]CC=CC[SiH3], 83.9
C-H: COCC=C[CH][SiH3] + [H] (hydrogen atom), 86.2
Si-H: COCC=CC[SiH2] + [H] (hydrogen atom), 92.1
C-H: [CH2]OCC=CC[SiH3] + [H] (hydrogen atom), 96.5
C-C: [CH2]OC + [CH]=CC[SiH3], 97.6
C-C: [CH]=CCOC + [CH2][SiH3], 99.5
C-H: COCC=[C]C[SiH3] + [H] (hydrogen atom), 107.3
C-H: COC[C]=CC[SiH3] + [H] (hydrogen atom), 109.7